Computed isomers (gas phase, 298.15 K):

C13H19N3O2S (±1.2 kJ/mol):

isomer: relative enthalpy (kJ/mol)
C=C[C@H]1CS[C@@H](Cc2ncncc2CO)CN[C@H]1O: 8.4
C=C[C@H]1CS[C@H](Cc2ncncc2CO)CN[C@H]1O: 0.0
C=C[C@H]1CS[C@@H](Cc2ncncc2CO)CN[C@@H]1O: 2.6
C=C[C@H]1CS[C@H](Cc2ncncc2CO)CN[C@@H]1O: 11.0

C5H6ClN (±0.7 kJ/mol):

C#CC/C=N\CCl: 10.6
C#CC/C=N/CCl: 0.0

C9H18O2SSi (±2 kJ/mol):

C[Si](C)(C)/C(=C\S(C)(=O)=O)C1CC1: 210.6
C=CO[C@H](/C=C/[S@@](C)=O)[Si](C)(C)C: 264.8
C[Si](C)(C)/C=C/[C@H]1C[C@H]1S(C)(=O)=O: 188.9
C=C(CO/C=C/[Si](C)(C)C)[S@](C)=O: 255.2
C=CO[C@H](/C=C/[Si](C)(C)C)[S@@](C)=O: 262.7
CC(=O)CCC(=O)SC[Si](C)(C)C: 0.0
C=C[C@H](OC(=O)C[Si](C)(C)C)SC: 58.3
CC(=O)CCOC(=S)C[Si](C)(C)C: 52.5